Calculated effects of one substituent (isolated molecules, 298.15 K, from a machine-learned potential, ±2 kJ/mol)

Bond dissociation enthalpy

{"substituent": "amino", "molecule": "CSC(=O)C(N)=O", "product": "CS[C]=O + N[C]=O", "bond_dissociation_enthalpy_kj_per_mol": 325.8}
{"substituent": "carboxy", "molecule": "CSC(=O)C(=O)C(=O)O", "product": "CS[C]=O + O=[C]C(=O)O", "bond_dissociation_enthalpy_kj_per_mol": 287.2}
{"substituent": "trifluoromethyl", "molecule": "CSC(=O)C(=O)C(F)(F)F", "product": "CS[C]=O + O=[C]C(F)(F)F", "bond_dissociation_enthalpy_kj_per_mol": 298.2}
{"substituent": "methylthio", "molecule": "CSC(=O)C(=O)SC", "product": "CS[C]=O + CS[C]=O", "bond_dissociation_enthalpy_kj_per_mol": 294.6}
{"substituent": "cyano", "molecule": "CSC(=O)C(=O)C#N", "product": "CS[C]=O + N#C[C]=O", "bond_dissociation_enthalpy_kj_per_mol": 297.9}
{"substituent": "H", "molecule": "CSC(=O)C=O", "product": "CS[C]=O + [CH]=O", "bond_dissociation_enthalpy_kj_per_mol": 283.3}
{"substituent": "benzyl", "molecule": "CSC(=O)C(=O)Cc1ccccc1", "product": "CS[C]=O + O=[C]Cc1ccccc1", "bond_dissociation_enthalpy_kj_per_mol": 304.9}
{"substituent": "fluoromethyl", "molecule": "CSC(=O)C(=O)CF", "product": "CS[C]=O + O=[C]CF", "bond_dissociation_enthalpy_kj_per_mol": 298.7}
{"substituent": "hydroxy", "molecule": "CSC(=O)C(=O)O", "product": "CS[C]=O + O=[C]O", "bond_dissociation_enthalpy_kj_per_mol": 328.8}
{"substituent": "trifluoromethoxy", "molecule": "CSC(=O)C(=O)OC(F)(F)F", "product": "CS[C]=O + O=[C]OC(F)(F)F", "bond_dissociation_enthalpy_kj_per_mol": 318.2}
{"substituent": "ethyl", "molecule": "CCC(=O)C(=O)SC", "product": "CC[C]=O + CS[C]=O", "bond_dissociation_enthalpy_kj_per_mol": 303.1}
{"substituent": "acetyl", "molecule": "CSC(=O)C(=O)C(C)=O", "product": "CS[C]=O + CC(=O)[C]=O", "bond_dissociation_enthalpy_kj_per_mol": 279.6}

Esterification with methanol with CO

{"substituent": "isopropyl", "molecule": "CC(C)NC(CN)C(=O)O", "product": "COC(=O)C(CN)NC(C)C + O", "reaction_enthalpy_kj_per_mol": -15.0}
{"substituent": "methoxymethyl", "molecule": "COCNC(CN)C(=O)O", "product": "COCNC(CN)C(=O)OC + O", "reaction_enthalpy_kj_per_mol": -20.1}
{"substituent": "cyano", "molecule": "N#CNC(CN)C(=O)O", "product": "COC(=O)C(CN)NC#N + O", "reaction_enthalpy_kj_per_mol": -15.0}
{"substituent": "tert-butyl", "molecule": "CC(C)(C)NC(CN)C(=O)O", "product": "COC(=O)C(CN)NC(C)(C)C + O", "reaction_enthalpy_kj_per_mol": -13.0}
{"substituent": "H", "molecule": "NCC(N)C(=O)O", "product": "COC(=O)C(N)CN + O", "reaction_enthalpy_kj_per_mol": -12.4}
{"substituent": "cyanomethyl", "molecule": "N#CCNC(CN)C(=O)O", "product": "COC(=O)C(CN)NCC#N + O", "reaction_enthalpy_kj_per_mol": -17.5}

Hydration of the carbonyl group with O

{"substituent": "bromo", "molecule": "CC(=O)NCC(=O)CBr", "product": "CC(=O)NCC(O)(O)CBr", "reaction_enthalpy_kj_per_mol": -44.8}
{"substituent": "methoxycarbonyl", "molecule": "COC(=O)CC(=O)CNC(C)=O", "product": "COC(=O)CC(O)(O)CNC(C)=O", "reaction_enthalpy_kj_per_mol": -45.6}
{"substituent": "methyl", "molecule": "CCC(=O)CNC(C)=O", "product": "CCC(O)(O)CNC(C)=O", "reaction_enthalpy_kj_per_mol": -27.7}
{"substituent": "carboxy", "molecule": "CC(=O)NCC(=O)CC(=O)O", "product": "CC(=O)NCC(O)(O)CC(=O)O", "reaction_enthalpy_kj_per_mol": -42.5}
{"substituent": "dimethoxyphosphoryl", "molecule": "COP(=O)(CC(=O)CNC(C)=O)OC", "product": "COP(=O)(CC(O)(O)CNC(C)=O)OC", "reaction_enthalpy_kj_per_mol": -25.3}
{"substituent": "nitro", "molecule": "CC(=O)NCC(=O)C[N+](=O)[O-]", "product": "CC(=O)NCC(O)(O)C[N+](=O)[O-]", "reaction_enthalpy_kj_per_mol": -49.4}
{"substituent": "methylsulfonyl", "molecule": "CC(=O)NCC(=O)CS(C)(=O)=O", "product": "CC(=O)NCC(O)(O)CS(C)(=O)=O", "reaction_enthalpy_kj_per_mol": -45.5}
{"substituent": "tert-butyl", "molecule": "CC(=O)NCC(=O)CC(C)(C)C", "product": "CC(=O)NCC(O)(O)CC(C)(C)C", "reaction_enthalpy_kj_per_mol": -18.4}
{"substituent": "ethynyl", "molecule": "C#CCC(=O)CNC(C)=O", "product": "C#CCC(O)(O)CNC(C)=O", "reaction_enthalpy_kj_per_mol": -38.3}
{"substituent": "aminomethyl", "molecule": "CC(=O)NCC(=O)CCN", "product": "CC(=O)NCC(O)(O)CCN", "reaction_enthalpy_kj_per_mol": -36.0}
{"substituent": "methylthio", "molecule": "CSCC(=O)CNC(C)=O", "product": "CSCC(O)(O)CNC(C)=O", "reaction_enthalpy_kj_per_mol": -36.8}
{"substituent": "benzyl", "molecule": "CC(=O)NCC(=O)CCc1ccccc1", "product": "CC(=O)NCC(O)(O)CCc1ccccc1", "reaction_enthalpy_kj_per_mol": -27.9}
{"substituent": "isopropyl", "molecule": "CC(=O)NCC(=O)CC(C)C", "product": "CC(=O)NCC(O)(O)CC(C)C", "reaction_enthalpy_kj_per_mol": -20.1}
{"substituent": "phenyl", "molecule": "CC(=O)NCC(=O)Cc1ccccc1", "product": "CC(=O)NCC(O)(O)Cc1ccccc1", "reaction_enthalpy_kj_per_mol": -38.8}
{"substituent": "amino", "molecule": "CC(=O)NCC(=O)CN", "product": "CC(=O)NCC(O)(O)CN", "reaction_enthalpy_kj_per_mol": -42.1}
{"substituent": "methylperoxy", "molecule": "COOCC(=O)CNC(C)=O", "product": "COOCC(O)(O)CNC(C)=O", "reaction_enthalpy_kj_per_mol": -35.4}
{"substituent": "dimethylamino", "molecule": "CC(=O)NCC(=O)CN(C)C", "product": "CC(=O)NCC(O)(O)CN(C)C", "reaction_enthalpy_kj_per_mol": -36.3}
{"substituent": "cyclopropyl", "molecule": "CC(=O)NCC(=O)CC1CC1", "product": "CC(=O)NCC(O)(O)CC1CC1", "reaction_enthalpy_kj_per_mol": -33.5}
{"substituent": "fluoro", "molecule": "CC(=O)NCC(=O)CF", "product": "CC(=O)NCC(O)(O)CF", "reaction_enthalpy_kj_per_mol": -43.2}
{"substituent": "dimethylphosphoryl", "molecule": "CC(=O)NCC(=O)CP(C)(C)=O", "product": "CC(=O)NCC(O)(O)CP(C)(C)=O", "reaction_enthalpy_kj_per_mol": -38.3}